Reaction enthalpies from bond strengths (computed, isolated molecules, 298.15 K, bond dissociation enthalpies in kJ/mol, ±1.8 kJ/mol)

CN=CC(C)C + C -> CN=C(C)C(C)C + [H][H]; broken C-H in CN=CC(C)C 405, C-H in C 438; formed C-C in CN=C(C)C(C)C 363, H-H in [H][H] 435; ΔH 843 - 798 = 45 kJ/mol

CN=CCF + F -> FCC=NCF + [H][H]; broken C-H in CN=CCF 371, F-H in F 570; formed C-F in FCC=NCF 436, H-H in [H][H] 435; ΔH 941 - 871 = 70 kJ/mol

CN=CCN + CCl -> CN=C(C)CN + Cl; broken C-H in CN=CCN 405, C-Cl in CCl 350; formed C-C in CN=C(C)CN 367, H-Cl in Cl 431; ΔH 755 - 798 = -43 kJ/mol